# Bond dissociation enthalpies of CC(C)(F)CCN (computed, isolated molecules, 298.15 K, from a machine-learned potential, ±0.019 eV)

| bond | radicals formed | bond dissociation enthalpy (eV) |
| --- | --- | --- |
| C-C | [CH3] + C[C](F)CCN | 3.909 |
| C-F | C[C](C)CCN + [F] | 5.036 |
| C-C | C[C](C)F + [CH2]CN | 3.883 |
| C-C | [CH2]C(C)(C)F + [CH2]N | 3.594 |
| C-N | [CH2]CC(C)(C)F + [NH2] | 3.684 |
| C-H | [CH2]C(C)(F)CCN + [H] | 4.471 |
| C-H | CC(C)(F)[CH]CN + [H] | 4.343 |
| C-H | CC(C)(F)C[CH]N + [H] | 3.900 |
| N-H | CC(C)(F)CC[NH] + [H] | 4.307 |